Weakest bonds of unstable molecules, calculated (isolated molecules, 298.15 K, ±0.5 kcal/mol):

molecule,weakest bond,bond dissociation enthalpy (kcal/mol)
O=[N+]([O-])OC=CCO,N-O,14.5
CC(=O)NC1CN1[N+](=O)[O-],N-N,42.3
CC(C)(C)C=CCOO,O-O,44.8
CS(=O)(=O)C1CCN([N+](=O)[O-])C(=O)C1,N-N,44.2